Calculated isomers of C13H17F (isolated molecules, 298.15 K, from a machine-learned potential, ±0.01 eV)

| isomer | ΔH relative to the lowest isomer listed (eV) |
| --- | --- |
| CC[C@@H]1CC[C@@H](c2ccc(F)cc2)C1 | 0.000 |
| CC[C@@H]1CC[C@H](c2ccc(F)cc2)C1 | 0.002 |